Enthalpies of isomers, computed (gas phase, 298.15 K):

C15H24N2O5S (±0.3 kcal/mol)

isomer,relative enthalpy (kcal/mol)
CC(C)(CC(=O)O)[C@@H]1[C@@H](Cc2cnon2)C[C@@H](SCO)[C@@H]1CO,6.5
CC(C)(CC(=O)O)[C@@H]1[C@@H](Cc2cnon2)C[C@H](SCO)[C@@H]1CO,5.4
CC(C)(CC(=O)O)[C@@H]1[C@@H](Cc2cnon2)C[C@@H](SCO)[C@H]1CO,0.7
CC(C)(CC(=O)O)[C@@H]1[C@@H](Cc2cnon2)C[C@H](SCO)[C@H]1CO,0.0

C8H8N2O (±0.2 kcal/mol)

isomer,relative enthalpy (kcal/mol)
C=C[C@@H](C#N)O/C=C\CC#N,0.0
C=C[C@@H](C#N)O/C=C/CC#N,0.1

C12H14O (±0.2 kcal/mol)

isomer,relative enthalpy (kcal/mol)
CC(=O)C/C=C/Cc1ccccc1,0.0
CC(=O)C/C=C\Cc1ccccc1,0.4

C16H22BrN3O (±0.3 kcal/mol)

isomer,relative enthalpy (kcal/mol)
C=C[C@@H]1[C@@H](O)[C@]2(Br)CCCC[C@@]12CCCc1nccnn1,12.2
C=C[C@@H]1[C@@H](O)[C@]2(Br)CCCC[C@]12CCCc1nccnn1,0.0
C=C[C@@H]1[C@H](O)[C@@]2(Br)CCCC[C@]12CCCc1nccnn1,16.1
C=C[C@@H]1[C@H](O)[C@@]2(Br)CCCC[C@@]12CCCc1nccnn1,2.2

C6H15O3PS (±0.5 kcal/mol)

isomer,relative enthalpy (kcal/mol)
CP(C)[C@@H](CO)CS(C)(=O)=O,60.8
CP(C)C[C@@H](O)[C@H](O)[S@](C)=O,68.3
CP(C)C[C@@H](CO)S(C)(=O)=O,59.6
COP(=O)(CCCSC)OC,0.0
CO[C@@](O)(C[S@@](C)=O)P(C)C,77.5

C8H13NO4 (±0.2 kcal/mol)

isomer,relative enthalpy (kcal/mol)
CC(C)(C)C(=O)/C=C/[C@@H](O)[N+](=O)[O-],0.0
CC(C)(C)C(=O)/C=C\[C@@H](O)[N+](=O)[O-],0.6